Reaction enthalpies from bond strengths, calculated (isolated molecules, 298.15 K, bond dissociation enthalpies in kJ/mol, ±2 kJ/mol):

CCC1OC1C(F)F + CCl -> CC1OC1C(F)F + CCCl; broken C-C in CCC1OC1C(F)F 404.6, C-Cl in CCl 349.7; formed C-C in CC1OC1C(F)F 408.3, C-Cl in CCCl 354.2; ΔH 754.3 - 762.5 = -8.2 kJ/mol

N#CC1CCC(O)C1 + O -> OC1CCC(O)C1 + C#N; broken C-C in N#CC1CCC(O)C1 494.7, O-H in O 496.4; formed C-O in OC1CCC(O)C1 396.3, C-H in C#N 528.3; ΔH 991.1 - 924.6 = 66.5 kJ/mol